Effects of one substituent (calculated, isolated molecules, 298.15 K, ±0.6 kcal/mol)

Bond dissociation enthalpy

substituent      molecule                            product                                     bond dissociation enthalpy (kcal/mol)
cyclopropyl      CN(C)C(NC(=O)c1ccccc1)C1CC1         CN(C)C(NC(=O)c1[c]cccc1)C1CC1 + [H]         110.5
tert-butyl       CN(C)C(NC(=O)c1ccccc1)C(C)(C)C      CN(C)C(NC(=O)c1[c]cccc1)C(C)(C)C + [H]      110.5
H                CN(C)CNC(=O)c1ccccc1                CN(C)CNC(=O)c1[c]cccc1 + [H]                110.5
hydroxymethyl    CN(C)C(CO)NC(=O)c1ccccc1            CN(C)C(CO)NC(=O)c1[c]cccc1 + [H]            110.5
vinyl            C=CC(NC(=O)c1ccccc1)N(C)C           C=CC(NC(=O)c1[c]cccc1)N(C)C + [H]           110.6
methyl           CC(NC(=O)c1ccccc1)N(C)C             CC(NC(=O)c1[c]cccc1)N(C)C + [H]             110.6
ethyl            CCC(NC(=O)c1ccccc1)N(C)C            CCC(NC(=O)c1[c]cccc1)N(C)C + [H]            110.6
dimethylamino    CN(C)C(NC(=O)c1ccccc1)N(C)C         CN(C)C(NC(=O)c1[c]cccc1)N(C)C + [H]         110.7
trifluoromethyl  CN(C)C(NC(=O)c1ccccc1)C(F)(F)F      CN(C)C(NC(=O)c1[c]cccc1)C(F)(F)F + [H]      110.7
cyano            CN(C)C(C#N)NC(=O)c1ccccc1           CN(C)C(C#N)NC(=O)c1[c]cccc1 + [H]           110.8
fluoro           CN(C)C(F)NC(=O)c1ccccc1             CN(C)C(F)NC(=O)c1[c]cccc1 + [H]             110.8
amino            CN(C)C(N)NC(=O)c1ccccc1             CN(C)C(N)NC(=O)c1[c]cccc1 + [H]             110.8
ethynyl          C#CC(NC(=O)c1ccccc1)N(C)C           C#CC(NC(=O)c1[c]cccc1)N(C)C + [H]           110.8
chloro           CN(C)C(Cl)NC(=O)c1ccccc1            CN(C)C(Cl)NC(=O)c1[c]cccc1 + [H]            110.8
bromo            CN(C)C(Br)NC(=O)c1ccccc1            CN(C)C(Br)NC(=O)c1[c]cccc1 + [H]            110.9
methoxy          COC(NC(=O)c1ccccc1)N(C)C            COC(NC(=O)c1[c]cccc1)N(C)C + [H]            110.9
nitro            CN(C)C(NC(=O)c1ccccc1)[N+](=O)[O-]  CN(C)C(NC(=O)c1[c]cccc1)[N+](=O)[O-] + [H]  111.0
methylsulfonyl   CN(C)C(NC(=O)c1ccccc1)S(C)(=O)=O    CN(C)C(NC(=O)c1[c]cccc1)S(C)(=O)=O + [H]    111.0
mercapto         CN(C)C(S)NC(=O)c1ccccc1             CN(C)C(S)NC(=O)c1[c]cccc1 + [H]             111.0
methylthio       CSC(NC(=O)c1ccccc1)N(C)C            CSC(NC(=O)c1[c]cccc1)N(C)C + [H]            111.0
acetoxy          CC(=O)OC(NC(=O)c1ccccc1)N(C)C       CC(=O)OC(NC(=O)c1[c]cccc1)N(C)C + [H]       111.0
hydroxy          CN(C)C(O)NC(=O)c1ccccc1             CN(C)C(O)NC(=O)c1[c]cccc1 + [H]             111.1
formyl           CN(C)C(C=O)NC(=O)c1ccccc1           CN(C)C(C=O)NC(=O)c1[c]cccc1 + [H]           111.2
acetyl           CC(=O)C(NC(=O)c1ccccc1)N(C)C        CC(=O)C(NC(=O)c1[c]cccc1)N(C)C + [H]        111.3
aminomethyl      CN(C)C(CN)NC(=O)c1ccccc1            CN(C)C(CN)NC(=O)c1[c]cccc1 + [H]            111.3
carbamoyl        CN(C)C(NC(=O)c1ccccc1)C(N)=O        CN(C)C(NC(=O)c1[c]cccc1)C(N)=O + [H]        111.4
acetamido        CC(=O)NC(NC(=O)c1ccccc1)N(C)C       CC(=O)NC(NC(=O)c1[c]cccc1)N(C)C + [H]       111.7
methoxycarbonyl  COC(=O)C(NC(=O)c1ccccc1)N(C)C       COC(=O)C(NC(=O)c1[c]cccc1)N(C)C + [H]       112.5
isopropyl        CC(C)C(NC(=O)c1ccccc1)N(C)C         CC(C)C(NC(=O)c1[c]cccc1)N(C)C + [H]         113.3
carboxy          CN(C)C(NC(=O)c1ccccc1)C(=O)O        CN(C)C(NC(=O)c1[c]cccc1)C(=O)O + [H]        114.9

Deprotonation enthalpy

substituent      molecule                         product                              deprotonation enthalpy (kcal/mol)
methylsulfonyl   CC(C)(C)C(N)C(=O)OCS(C)(=O)=O    CC(C)(C)C([NH-])C(=O)OCS(C)(=O)=O    368.2
nitro            CC(C)(C)C(N)C(=O)OC[N+](=O)[O-]  CC(C)(C)C([NH-])C(=O)OC[N+](=O)[O-]  374.0
acetyl           CC(=O)COC(=O)C(N)C(C)(C)C        CC(=O)COC(=O)C([NH-])C(C)(C)C        374.9
cyano            CC(C)(C)C(N)C(=O)OCC#N           CC(C)(C)C([NH-])C(=O)OCC#N           375.1
acetoxy          CC(=O)OCOC(=O)C(N)C(C)(C)C       CC(=O)OCOC(=O)C([NH-])C(C)(C)C       376.4
bromo            CC(C)(C)C(N)C(=O)OCBr            CC(C)(C)C([NH-])C(=O)OCBr            377.0
methylthio       CSCOC(=O)C(N)C(C)(C)C            CSCOC(=O)C([NH-])C(C)(C)C            377.1
aminomethyl      CC(C)(C)C(N)C(=O)OCCN            CC(C)(C)C([NH-])C(=O)OCCN            377.4
trifluoromethyl  CC(C)(C)C(N)C(=O)OCC(F)(F)F      CC(C)(C)C([NH-])C(=O)OCC(F)(F)F      377.5
formyl           CC(C)(C)C(N)C(=O)OCC=O           CC(C)(C)C([NH-])C(=O)OCC=O           378.2
chloro           CC(C)(C)C(N)C(=O)OCCl            CC(C)(C)C([NH-])C(=O)OCCl            378.2
acetamido        CC(=O)NCOC(=O)C(N)C(C)(C)C       CC(=O)NCOC(=O)C([NH-])C(C)(C)C       378.6
methoxy          COCOC(=O)C(N)C(C)(C)C            COCOC(=O)C([NH-])C(C)(C)C            379.0
fluoro           CC(C)(C)C(N)C(=O)OCF             CC(C)(C)C([NH-])C(=O)OCF             379.2
hydroxymethyl    CC(C)(C)C(N)C(=O)OCCO            CC(C)(C)C([NH-])C(=O)OCCO            379.3
hydroxy          CC(C)(C)C(N)C(=O)OCO             CC(C)(C)C([NH-])C(=O)OCO             379.5
dimethylamino    CN(C)COC(=O)C(N)C(C)(C)C         CN(C)COC(=O)C([NH-])C(C)(C)C         381.1
mercapto         CC(C)(C)C(N)C(=O)OCS             CC(C)(C)C([NH-])C(=O)OCS             381.1
methoxycarbonyl  COC(=O)COC(=O)C(N)C(C)(C)C       COC(=O)COC(=O)C([NH-])C(C)(C)C       381.4
vinyl            C=CCOC(=O)C(N)C(C)(C)C           C=CCOC(=O)C([NH-])C(C)(C)C           381.5
ethynyl          C#CCOC(=O)C(N)C(C)(C)C           C#CCOC(=O)C([NH-])C(C)(C)C           381.8
phenyl           CC(C)(C)C(N)C(=O)OCc1ccccc1      CC(C)(C)C([NH-])C(=O)OCc1ccccc1      381.8
benzyl           CC(C)(C)C(N)C(=O)OCCc1ccccc1     CC(C)(C)C([NH-])C(=O)OCCc1ccccc1     382.8
amino            CC(C)(C)C(N)C(=O)OCN             CC(C)(C)C([NH-])C(=O)OCN             383.0
tert-butyl       CC(C)(C)COC(=O)C(N)C(C)(C)C      CC(C)(C)COC(=O)C([NH-])C(C)(C)C      383.1
isopropyl        CC(C)COC(=O)C(N)C(C)(C)C         CC(C)COC(=O)C([NH-])C(C)(C)C         384.1
cyclopropyl      CC(C)(C)C(N)C(=O)OCC1CC1         CC(C)(C)C([NH-])C(=O)OCC1CC1         384.2
methyl           CCOC(=O)C(N)C(C)(C)C             CCOC(=O)C([NH-])C(C)(C)C             384.8
ethyl            CCCOC(=O)C(N)C(C)(C)C            CCCOC(=O)C([NH-])C(C)(C)C            385.3
H                COC(=O)C(N)C(C)(C)C              COC(=O)C([NH-])C(C)(C)C              385.4